## Calculated proton affinities (isolated molecules, 298.15 K, machine-learned potential, ±0.02 eV)

### O=C(O)c1csc(S)n1

ion formed: atom; proton affinity (eV)
O=C(O)c1csc(S)[nH+]1: N; 9.286
OC(=[OH+])c1csc(S)n1: O; 8.761
O=C([OH2+])c1csc(S)n1: O; 7.890
O=C(O)c1csc([SH2+])n1: S; 7.555

### O=C(O)c1nc(O)cs1

O=C(O)c1[nH+]c(O)cs1: N; 9.099
OC(=[OH+])c1nc(O)cs1: O; 8.584
O=C([OH2+])c1nc(O)cs1: O; 7.648
O=C(O)c1nc([OH2+])cs1: O; 7.252

### O=Cc1csc(C=O)n1

O=Cc1csc(C=O)[nH+]1: N; 8.857
O=Cc1nc(C=[OH+])cs1: O; 8.466
O=Cc1csc(C=[OH+])n1: O; 8.242